# Conformers (computed, gas phase, atoms numbered as in the SMILES, hydrogens last, ±0.4 kJ/mol)

## FC(F)(F)O/C(=N/c1ccco1)c1ccccc1

| conformer | shape | ΔE (kJ/mol) |
| --- | --- | --- |
| 1 | F1-C2-O5-C6 -66°; C2-O5-C6-N7 8°; C6-N7-C8-C9 -150°; O5-C6-C13-C14 -140° | 0.00 |
| 2 | F1-C2-O5-C6 -177°; C2-O5-C6-N7 -6°; C6-N7-C8-C9 156°; O5-C6-C13-C14 -41° | 0.20 |
| 3 | F1-C2-O5-C6 -177°; C2-O5-C6-N7 -5°; C6-N7-C8-C9 -33°; O5-C6-C13-C14 -48° | 2.37 |
| 4 | F1-C2-O5-C6 -83°; C2-O5-C6-N7 -126°; C6-N7-C8-C9 -168°; O5-C6-C13-C14 -127° | 15.82 |

## FC(F)(F)O/C(=N\c1ccco1)c1ccccc1

| conformer | shape | ΔE (kJ/mol) |
| --- | --- | --- |
| 1 | F1-C2-O5-C6 -78°; C2-O5-C6-N7 -92°; C6-N7-C8-C9 178°; O5-C6-C13-C14 -172° | 0.00 |
| 2 | F1-C2-O5-C6 156°; C2-O5-C6-N7 -90°; C6-N7-C8-C9 177°; O5-C6-C13-C14 -176° | 0.04 |

## FC(F)(F)O[C@H](CCc1nnsn1)[C@H]1CCN1

| conformer | shape | ΔE (kJ/mol) |
| --- | --- | --- |
| 1 | F1-C2-O5-C6 45°; C2-O5-C6-C7 -161°; O5-C6-C7-C8 62°; C6-C7-C8-C9 59°; C7-C8-C9-N10 51° | 0.00 |
| 2 | F1-C2-O5-C6 64°; C2-O5-C6-C7 -131°; O5-C6-C7-C8 69°; C6-C7-C8-C9 178°; C7-C8-C9-N10 71° | 2.07 |
| 3 | F1-C2-O5-C6 176°; C2-O5-C6-C7 -102°; O5-C6-C7-C8 170°; C6-C7-C8-C9 -63°; C7-C8-C9-N10 107° | 2.90 |
| 4 | F1-C2-O5-C6 -178°; C2-O5-C6-C7 -123°; O5-C6-C7-C8 62°; C6-C7-C8-C9 176°; C7-C8-C9-N10 -73° | 3.98 |
| 5 | F1-C2-O5-C6 167°; C2-O5-C6-C7 -165°; O5-C6-C7-C8 -62°; C6-C7-C8-C9 -180°; C7-C8-C9-N10 82° | 4.85 |

## FC(F)(F)OC(F)(F)c1ccn[nH]1

| conformer | shape | ΔE (kJ/mol) |
| --- | --- | --- |
| 1 | F1-C2-O5-C6 -77°; C2-O5-C6-F7 -80°; O5-C6-C9-C10 -104° | 0.00 |
| 2 | F1-C2-O5-C6 -81°; C2-O5-C6-F7 41°; O5-C6-C9-C10 -65° | 0.02 |
| 3 | F1-C2-O5-C6 -41°; C2-O5-C6-F7 74°; O5-C6-C9-C10 -64° | 1.51 |
| 4 | F1-C2-O5-C6 161°; C2-O5-C6-F7 161°; O5-C6-C9-C10 -48° | 2.27 |